Calculated isomers (gas phase, 298.15 K)

**C9H11ClN4O3S (±1.2 kJ/mol)**

isomer	enthalpy above the lowest of these (kJ/mol)
CN[C@@]1(Cl)CC[C@@]1(C)S(=O)(=O)c1onnc1C#N	0
CN[C@@]1(Cl)CC[C@]1(C)S(=O)(=O)c1onnc1C#N	12

**C4H5N3 (±0.7 kJ/mol)**

isomer	enthalpy above the lowest of these (kJ/mol)
N#C/C=C\C=N\N	0
N#C/C=C/C=N/N	3
N#C/C=C/C=N\N	16
N#C/C=C\C=N/N	17

**C12H11FO3 (±3 kJ/mol)**

isomer	enthalpy above the lowest of these (kJ/mol)
O=C[C@@H](/C=C/CC(=O)O)c1ccc(F)cc1	0
OC(O)(Cc1ccco1)c1ccc(F)cc1	8
O=C(/C=C/[C@@H](O)[C@@H]1CO1)c1ccc(F)cc1	154

**C12H19N2O2P (±1.1 kJ/mol)**

isomer	enthalpy above the lowest of these (kJ/mol)
CP(C)[C@@H]1CCCCO[C@H]1C(=O)c1c[nH]cn1	0
CP(C)[C@@H]1CCCCO[C@@H]1C(=O)c1c[nH]cn1	11

**C11H20N2OS (±1 kJ/mol)**

isomer	enthalpy above the lowest of these (kJ/mol)
C1CN[C@@H]2[C@@H](C1)CN[C@@H]1CCOCS[C@@H]21	0
C1CN[C@@H]2[C@@H](C1)CN[C@H]1CCOCS[C@@H]21	14
C1CN[C@@H]2[C@@H](C1)CN[C@@H]1CCOCS[C@H]21	18
C1CN[C@@H]2[C@@H](C1)CN[C@H]1CCOCS[C@H]21	34

**C8H15NO2 (±0.9 kJ/mol)**

isomer	enthalpy above the lowest of these (kJ/mol)
NC[C@@H]1C[C@H](CO)CCC1=O	0
NC[C@@H]1C[C@@H](CO)CCC1=O	11

**C10H14ClNO3 (±1 kJ/mol)**

isomer	enthalpy above the lowest of these (kJ/mol)
CC(=O)[C@@H]1CC[C@@H](Cl)C[C@@H]2O[C@]2(C=O)N1	0
CC(=O)[C@@H]1CC[C@@H](Cl)C[C@@H]2O[C@@]2(C=O)N1	40
CC(=O)[C@@H]1CC[C@H](Cl)C[C@@H]2O[C@@]2(C=O)N1	44
CC(=O)[C@@H]1CC[C@@H](Cl)C[C@H]2O[C@]2(C=O)N1	45

**C11H12N2O (±1 kJ/mol)**

isomer	enthalpy above the lowest of these (kJ/mol)
N#Cc1ccc(/C=N/CCCO)cc1	0
N#Cc1ccc(/C=N\CCCO)cc1	25